# Bond strengths of NCc1ccn[nH]1, computed (isolated molecules, 298.15 K, ±1.8 kJ/mol)

bond,radicals formed,bond dissociation enthalpy (kJ/mol)
C-N,[NH2] (amino radical) + [CH2]c1ccn[nH]1,311
C-H,N[CH]c1ccn[nH]1 + [H] (hydrogen atom),350
N-H,[NH]Cc1ccn[nH]1 + [H] (hydrogen atom),420
C-C,[CH2]N + [c]1ccn[nH]1,436
N-H,NCC1=CC=N[N]1 + [H] (hydrogen atom),446
C-H,NCc1c[c]n[nH]1 + [H] (hydrogen atom),490
C-H,NCc1[c]cn[nH]1 + [H] (hydrogen atom),504